**Computed geometry and vibrations (isolated molecules, Å, at the energy minimum)**

O=C(N[C@@H](F)c1ccccc1)c1ccccc1, C14H12FNO

Harmonic vibrations (cm^-1): 19, 31, 34, 65, 88, 147, 176, 209, 240, 267, 346, 407, 409, 410, 421, 481, 492, 543, 594, 625, 626, 633, 684, 702, 710, 725, 763, 812, 816, 864, 865, 924, 949, 957, 995, 997, 1010, 1014, 1018, 1018, 1027, 1048, 1052, 1094, 1105, 1116, 1174, 1176, 1180, 1199, 1201, 1237, 1277, 1325, 1330, 1352, 1354, 1367, 1397, 1481, 1484, 1521, 1535, 1545, 1630, 1635, 1652, 1657, 1755, 3114, 3178, 3179, 3187, 3188, 3197, 3199, 3208, 3208, 3215, 3222, 3634
Zero-point energy: 602 kJ/mol
Entropy at 298.15 K (vibrations below 60 cm^-1 counted as 60): 501.3 J/(mol K)
Rotational constants (GHz): 1.079, 0.220, 0.196

29
O=C(N[C@@H](F)c1ccccc1)c1ccccc1 C14H12FNO
C -3.276 1.291 -1.777
C -4.264 1.845 -0.968
C 3.348 -1.666 0.641
C 4.877 0.090 0.030
H 5.888 0.467 -0.048
C 3.811 0.873 -0.398
C -2.371 0.383 -1.245
C 0.906 -1.464 0.354
H -3.210 1.566 -2.820
C 2.275 -0.878 0.229
C 4.645 -1.180 0.550
H 1.692 0.999 -0.658
C -2.449 0.019 0.100
C -3.441 0.567 0.905
H -1.599 -0.046 -1.871
H -5.110 1.908 1.002
H 5.474 -1.790 0.879
H 3.991 1.852 -0.818
H -3.503 0.279 1.943
H -1.576 -1.967 0.206
O 0.715 -2.663 0.386
H -4.967 2.554 -1.381
C 2.511 0.392 -0.295
C -4.344 1.482 0.370
H 0.090 0.411 0.587
N -0.125 -0.555 0.408
F -1.671 -1.136 2.012
C -1.459 -0.979 0.646
H 3.144 -2.654 1.029

O=C(N[C@@H](O)C(=O)O)c1ccccc1, C9H9NO4

Harmonic vibrations (cm^-1): 40, 48, 98, 110, 151, 180, 240, 294, 314, 350, 406, 413, 435, 480, 516, 534, 562, 624, 643, 695, 701, 724, 780, 815, 863, 883, 930, 934, 950, 997, 1016, 1018, 1048, 1099, 1107, 1148, 1177, 1182, 1204, 1274, 1285, 1330, 1339, 1355, 1388, 1453, 1481, 1509, 1520, 1557, 1626, 1652, 1677, 1827, 3037, 3180, 3191, 3202, 3210, 3217, 3268, 3644, 3659
Zero-point energy: 464 kJ/mol
Entropy at 298.15 K (vibrations below 60 cm^-1 counted as 60): 455.0 J/(mol K)
Rotational constants (GHz): 1.772, 0.347, 0.306

23
O=C(N[C@@H](O)C(=O)O)c1ccccc1 C9H9NO4
C -1.320 -1.240 -2.656
H -2.467 -3.035 -2.905
C -0.333 -0.918 -0.480
C -1.868 -2.444 -2.227
O 0.915 3.447 2.797
O 0.881 1.266 3.247
O 1.004 -0.691 1.476
H -0.673 -2.465 0.951
H -0.107 0.442 -2.141
C 1.078 2.302 2.459
H -2.063 -3.829 -0.597
N 0.602 1.177 0.300
C 1.565 1.990 1.033
H 2.498 1.422 1.099
C -0.870 -2.134 -0.058
O 1.738 3.173 0.340
H 0.125 1.646 -0.450
H 1.474 3.871 0.961
H -1.482 -0.899 -3.668
C 0.477 -0.147 0.500
H 1.020 0.433 2.732
C -1.640 -2.891 -0.929
C -0.554 -0.476 -1.784

O=C(N[C@@H](O)[N+](=O)[O-])c1ccccc1, C8H8N2O4

Harmonic vibrations (cm^-1): 27, 42, 48, 74, 130, 170, 223, 303, 327, 370, 409, 421, 457, 493, 513, 564, 592, 624, 643, 699, 710, 729, 792, 817, 863, 874, 938, 952, 998, 1011, 1016, 1021, 1052, 1103, 1140, 1177, 1201, 1232, 1290, 1329, 1336, 1353, 1360, 1389, 1478, 1484, 1526, 1556, 1630, 1632, 1653, 1732, 3147, 3183, 3191, 3202, 3211, 3217, 3645, 3659
Zero-point energy: 430 kJ/mol
Entropy at 298.15 K (vibrations below 60 cm^-1 counted as 60): 461.6 J/(mol K)
Rotational constants (GHz): 1.686, 0.357, 0.352

22
O=C(N[C@@H](O)[N+](=O)[O-])c1ccccc1 C8H8N2O4
N -0.057 1.208 1.064
N 0.316 0.611 3.375
H -2.098 0.874 2.406
O -1.695 1.717 2.670
O -1.553 -0.484 1.130
C 0.052 -2.176 -2.364
H 0.698 1.514 -1.416
C 0.979 -0.013 -2.887
O -0.354 0.045 4.208
C -0.651 0.090 0.537
O 1.523 0.500 3.210
H -0.944 -2.320 -0.456
C 0.537 0.474 -1.663
H 0.122 2.556 2.618
C 0.742 -1.338 -3.235
C -0.377 1.618 2.398
H 1.499 0.643 -3.569
C -0.150 -0.367 -0.787
H 1.089 -1.715 -4.186
H -0.134 -3.205 -2.636
C -0.400 -1.691 -1.145
H 0.856 1.459 0.727

O=C(N[C@@H](S)Br)c1ccccc1, C8H8BrNOS

Harmonic vibrations (cm^-1): 30, 37, 62, 94, 163, 177, 230, 274, 286, 334, 394, 410, 431, 518, 558, 591, 625, 675, 700, 719, 788, 810, 863, 914, 949, 956, 997, 1015, 1017, 1047, 1090, 1108, 1162, 1176, 1194, 1204, 1261, 1329, 1343, 1354, 1481, 1510, 1538, 1631, 1652, 1750, 2678, 3176, 3180, 3190, 3200, 3209, 3216, 3624
Zero-point energy: 382 kJ/mol
Entropy at 298.15 K (vibrations below 60 cm^-1 counted as 60): 462.0 J/(mol K)
Rotational constants (GHz): 1.244, 0.273, 0.249

20
O=C(N[C@@H](S)Br)c1ccccc1 C8H8BrNOS
C 0.279 -0.611 -0.012
O 1.710 0.731 1.334
H 0.136 4.215 -0.768
N -0.134 1.735 0.484
H -0.683 -3.977 -1.649
C -0.412 -3.036 -1.192
C 0.852 -1.798 0.442
S -0.596 4.370 0.345
H 1.565 -1.750 1.251
C 0.105 2.936 1.182
C 0.697 0.649 0.670
H 1.164 3.032 1.381
Br -0.724 2.942 2.978
H -1.053 0.274 -1.463
C -0.974 -1.852 -1.657
H -1.673 -1.870 -2.481
C 0.503 -3.007 -0.144
H -1.073 1.584 0.154
H 0.944 -3.926 0.215
C -0.631 -0.641 -1.069

O=C(N[C@@H](S)C1CC1)c1ccccc1, C11H13NOS

Harmonic vibrations (cm^-1): 32, 39, 71, 85, 91, 164, 176, 197, 280, 306, 334, 358, 391, 410, 430, 454, 483, 557, 625, 677, 701, 719, 744, 794, 813, 819, 848, 864, 873, 935, 948, 965, 989, 996, 1014, 1018, 1048, 1057, 1080, 1097, 1106, 1137, 1161, 1175, 1198, 1202, 1203, 1222, 1255, 1279, 1329, 1351, 1355, 1435, 1477, 1481, 1518, 1522, 1546, 1630, 1652, 1724, 2695, 3104, 3147, 3150, 3154, 3179, 3188, 3198, 3208, 3215, 3235, 3248, 3630
Zero-point energy: 573 kJ/mol
Entropy at 298.15 K (vibrations below 60 cm^-1 counted as 60): 486.1 J/(mol K)
Rotational constants (GHz): 1.310, 0.301, 0.265

27
O=C(N[C@@H](S)C1CC1)c1ccccc1 C11H13NOS
C -0.875 1.047 -1.501
C -0.135 0.954 -2.801
H -1.286 0.081 3.301
C -0.749 0.104 0.736
C -0.263 -0.309 -3.605
H 0.081 -0.831 5.173
H -1.847 0.565 -1.580
C 2.098 -1.629 2.571
H -1.997 1.029 -3.984
C 0.119 -0.483 1.801
S -1.178 2.819 -1.142
H 0.823 1.459 -2.818
H 0.858 0.449 -0.474
H -0.894 -1.085 -3.199
N -0.145 0.375 -0.455
C -0.924 0.957 -4.075
H -1.901 2.580 -0.040
C -0.333 -0.394 3.116
H 0.606 -0.659 -4.140
O -1.936 0.326 0.918
H -0.502 1.467 -4.926
H 3.036 -2.121 2.355
H 2.245 -1.928 4.690
C 1.335 -1.110 1.531
C 1.651 -1.524 3.883
H 1.680 -1.229 0.513
C 0.433 -0.908 4.154